Isomers of C5H9ClNO2P (computed, gas phase, 298.15 K, ±1.9 kJ/mol)

isomer: enthalpy above the lowest of these (kJ/mol)
- CP(C)CC(=O)O/N=C\Cl: 0
- CP(C)/C=N/OC(=O)CCl: 21